## Geometry, calculated (gas phase, Å, at the energy minimum)

### CC(C)(C)[C@H]1COCSC1, C8H16OS

Rotational constants (GHz): 2.002, 0.752, 0.641

26
C8H16OS
C 2.2169 0.3902 0.5619
C 1.0883 -0.2436 -0.2546
C 1.4731 -0.1378 -1.7329
C 0.9798 -1.7222 0.1226
C -0.2309 0.5336 -0.0036
C -1.4001 -0.0076 -0.8268
O -2.5533 0.8188 -0.7636
C -3.1163 0.8379 0.5170
S -2.0671 1.6543 1.7390
C -0.6306 0.5860 1.4718
H 2.2842 1.4623 0.3693
H 3.1702 -0.0623 0.2868
H 2.0831 0.2425 1.6327
H 0.7857 -0.6802 -2.3803
H 1.4977 0.9039 -2.0569
H 2.4663 -0.5613 -1.8870
H 0.7367 -1.8543 1.1768
H 1.9349 -2.2173 -0.0587
H 0.2254 -2.2396 -0.4701
H -0.0634 1.5639 -0.3333
H -1.1467 -0.0579 -1.8814
H -1.6665 -1.0159 -0.4848
H -4.0450 1.3985 0.4636
H -3.3205 -0.1841 0.8548
H 0.1604 1.0044 2.0893
H -0.8624 -0.4122 1.8485

### CC(C)(C)[C@H]1COCc2c1nnc1c2[C@H](N)CCN1, C14H22N4O

Rotational constants (GHz): 0.774, 0.265, 0.222

41
C14H22N4O
C 0.5807 -2.6666 3.2528
C 0.5573 -2.2924 1.7708
C 1.8504 -1.5485 1.4301
C 0.5063 -3.5844 0.9535
C -0.7171 -1.4490 1.4468
C -1.0626 -0.3818 2.4779
O -0.1142 0.6728 2.4587
C -0.2395 1.4416 1.2845
C -0.3425 0.6116 0.0297
C -0.6321 -0.7617 0.1071
N -0.8523 -1.5014 -0.9764
N -0.7473 -0.9715 -2.1877
C -0.4058 0.3116 -2.3184
C -0.2155 1.1765 -1.2244
C 0.0770 2.6428 -1.4392
N -1.1051 3.4149 -1.0456
C 0.5626 2.8876 -2.8708
C -0.3224 2.1698 -3.8735
N -0.2339 0.7485 -3.6125
H 0.7762 -1.8029 3.8879
H -0.3636 -3.1196 3.5627
H 1.3727 -3.3949 3.4310
H 2.7060 -2.1708 1.6980
H 1.9232 -0.6084 1.9745
H 1.9166 -1.3390 0.3615
H -0.3590 -4.1867 1.2369
H 0.4339 -3.3799 -0.1128
H 1.4058 -4.1740 1.1384
H -1.5566 -2.1497 1.4046
H -2.0617 0.0196 2.2640
H -1.0678 -0.7758 3.4893
H 0.6353 2.0902 1.2438
H -1.1229 2.0870 1.3395
H 0.8767 2.9364 -0.7552
H -1.9002 3.1586 -1.6178
H -0.9392 4.4038 -1.1875
H 1.5812 2.5096 -2.9795
H 0.5760 3.9600 -3.0687
H -1.3545 2.5390 -3.7963
H 0.0168 2.3573 -4.8899
H -0.6386 0.1198 -4.2875

### CC(C)(C)[C@H]1CS[C@@H](C(=O)Oc2ccnnc2)N[C@H]1CCO, C15H23N3O3S

Rotational constants (GHz): 0.483, 0.132, 0.117

45
C15H23N3O3S
C 1.1601 -3.9116 -0.1503
C 0.1061 -2.8180 -0.3672
C -1.0772 -3.4843 -1.0766
C -0.3830 -2.3520 1.0083
C 0.7093 -1.6954 -1.2729
C -0.2883 -0.9702 -2.1861
S -1.4316 0.1451 -1.3336
C -0.1071 1.1446 -0.5283
C -0.8269 2.0512 0.4386
O -0.9268 1.8531 1.6136
O -1.3688 3.1068 -0.2248
C -2.1907 3.9795 0.4604
C -3.1822 3.6014 1.3319
C -3.9494 4.6422 1.8535
N -3.7791 5.9275 1.5584
N -2.8149 6.2728 0.7061
C -2.0421 5.3330 0.1751
N 0.8804 0.3891 0.1830
C 1.5996 -0.6050 -0.6268
C 2.8190 -1.0994 0.1447
C 3.8230 0.0087 0.4351
O 3.3860 0.9125 1.4291
H 0.7255 -4.7287 0.4270
H 2.0291 -3.5506 0.3937
H 1.4996 -4.3196 -1.1038
H -1.9306 -2.8122 -1.1625
H -0.8011 -3.8308 -2.0744
H -1.3984 -4.3533 -0.5019
H -1.1501 -1.5838 0.9293
H 0.4322 -1.9826 1.6315
H -0.8171 -3.2044 1.5335
H 1.3751 -2.2185 -1.9717
H 0.2670 -0.3789 -2.9177
H -0.9166 -1.6602 -2.7415
H 0.3718 1.7352 -1.3098
H -3.3618 2.5746 1.6054
H -4.7503 4.4367 2.5494
H -1.2770 5.6694 -0.5105
H 0.4589 -0.0284 1.0036
H 1.9962 -0.0358 -1.4782
H 3.3128 -1.8685 -0.4539
H 2.5276 -1.5581 1.0911
H 4.7504 -0.4272 0.8035
H 4.0571 0.5379 -0.4977
H 2.4843 1.1565 1.1844

### CC(C)(C)[C@H]1CS[C@H](OC(=O)c2ccsn2)N[C@H]1Br, C12H17BrN2O2S2

Rotational constants (GHz): 0.590, 0.113, 0.102

36
C12H17BrN2O2S2
C 1.0042 2.2968 2.8203
C 1.0371 2.6466 1.3327
C 2.4775 2.9710 0.9293
C 0.1923 3.9088 1.1280
C 0.3774 1.5210 0.4822
C 0.7347 1.5954 -0.9958
S -0.3659 0.5751 -2.0047
C -0.1340 -0.9704 -1.1038
O -1.1577 -1.8086 -1.6388
C -1.0697 -3.1029 -1.3136
O -0.2657 -3.5601 -0.5370
C -2.0839 -3.9381 -2.0037
C -2.2397 -5.3171 -1.7172
C -3.2318 -5.8402 -2.4997
S -3.8557 -4.6077 -3.4902
N -2.8797 -3.4263 -2.9275
N -0.3254 -0.8228 0.3207
C 0.5185 0.0915 0.9909
Br 2.4690 -0.5301 0.9209
H 1.3372 3.1562 3.4029
H -0.0075 2.0477 3.1476
H 1.6656 1.4625 3.0541
H 2.8501 3.7724 1.5690
H 2.5376 3.3221 -0.1010
H 3.1372 2.1147 1.0402
H 0.6296 4.7462 1.6723
H 0.1354 4.1923 0.0764
H -0.8244 3.7593 1.4938
H -0.7039 1.6834 0.5587
H 0.6020 2.6050 -1.3807
H 1.7705 1.3025 -1.1611
H 0.8369 -1.4158 -1.3350
H -1.6525 -5.8532 -0.9908
H -3.5989 -6.8524 -2.5316
H -0.2462 -1.7435 0.7386
H 0.3298 0.0186 2.0538